Electron affinities of radicals, calculated (isolated molecules, 298.15 K, ±0.02 eV)

radical	anion	electron affinity (eV)
C#Cc1ccncc1[S]	C#Cc1ccncc1[S-]	2.780
C#Cc1cnccc1[O]	C#Cc1cnccc1[O-]	3.191
[C]#Cc1cnccc1O	[C-]#Cc1cnccc1O	3.709
[C]#Cc1ccncc1S	[C-]#Cc1ccncc1S	3.876